Conformers (computed, isolated molecules, atoms numbered as in the SMILES, hydrogens last, from a machine-learned potential, ±0.4 kJ/mol)

CC(C)COC(=O)/C=C/CCl:

conformer: shape | ΔE (kJ/mol)
- 1: C1-C2-C4-O5 179°; C2-C4-O5-C6 -84°; C4-O5-C6-O7 -1°; O5-C6-C8-C9 179°; C8-C9-C10-Cl11 0° | 0.00
- 2: C1-C2-C4-O5 175°; C2-C4-O5-C6 178°; C4-O5-C6-O7 0°; O5-C6-C8-C9 180°; C8-C9-C10-Cl11 0° | 0.10
- 3: C1-C2-C4-O5 178°; C2-C4-O5-C6 -84°; C4-O5-C6-O7 0°; O5-C6-C8-C9 177°; C8-C9-C10-Cl11 118° | 0.84
- 4: C1-C2-C4-O5 62°; C2-C4-O5-C6 -177°; C4-O5-C6-O7 0°; O5-C6-C8-C9 -178°; C8-C9-C10-Cl11 -118° | 1.00
- 5: C1-C2-C4-O5 63°; C2-C4-O5-C6 -178°; C4-O5-C6-O7 0°; O5-C6-C8-C9 -177°; C8-C9-C10-Cl11 -118° | 2.25

CC(C)COC(=O)/C=C\CCl:

- 1: C1-C2-C4-O5 -58°; C2-C4-O5-C6 -82°; C4-O5-C6-O7 -1°; O5-C6-C8-C9 -170°; C8-C9-C10-Cl11 139° | 0.00
- 2: C1-C2-C4-O5 -175°; C2-C4-O5-C6 -176°; C4-O5-C6-O7 0°; O5-C6-C8-C9 -171°; C8-C9-C10-Cl11 134° | 0.23
- 3: C1-C2-C4-O5 -62°; C2-C4-O5-C6 178°; C4-O5-C6-O7 -1°; O5-C6-C8-C9 -170°; C8-C9-C10-Cl11 131° | 0.24
- 4: C1-C2-C4-O5 178°; C2-C4-O5-C6 -84°; C4-O5-C6-O7 0°; O5-C6-C8-C9 169°; C8-C9-C10-Cl11 -139° | 0.36
- 5: C1-C2-C4-O5 -175°; C2-C4-O5-C6 -178°; C4-O5-C6-O7 1°; O5-C6-C8-C9 177°; C8-C9-C10-Cl11 -174° | 0.62

CN[C@H]1OC[C@](C=O)(NC(C)=O)CC[C@@H]1Sc1ccnc(Cl)n1:

- 1: C1-N2-C3-O4 71°; C5-C6-C7-O8 -50°; C5-C6-N9-C10 161°; C6-N9-C10-C11 180°; C14-C15-S16-C17 77° | 0.00
- 2: C1-N2-C3-O4 62°; C5-C6-C7-O8 -123°; C5-C6-N9-C10 -65°; C6-N9-C10-C11 -176°; C14-C15-S16-C17 77° | 4.66
- 3: C1-N2-C3-O4 169°; C5-C6-C7-O8 86°; C5-C6-N9-C10 168°; C6-N9-C10-C11 173°; C14-C15-S16-C17 -65° | 11.89
- 4: C1-N2-C3-O4 70°; C5-C6-C7-O8 178°; C5-C6-N9-C10 71°; C6-N9-C10-C11 -176°; C14-C15-S16-C17 77° | 12.12
- 5: C1-N2-C3-O4 74°; C5-C6-C7-O8 85°; C5-C6-N9-C10 171°; C6-N9-C10-C11 169°; C14-C15-S16-C17 71° | 15.79